A relaxed molecule, computed positions (Å). Atoms in the order of the SMILES, hydrogens last

C=CCC(=O)O/N=C/NC(C)=O

Bonds of each atom but hydrogen, with their lengths:
C1: C2 1.331, H13 1.079, H14 1.083
C2: C1 1.331, C3 1.494, H15 1.083
C3: C2 1.494, C4 1.510, H16 1.094, H17 1.088
C4: C3 1.510, O5 1.194, O6 1.367
O5: C4 1.194
O6: C4 1.367, N7 1.416
N7: O6 1.416, C8 1.275
C8: N7 1.275, N9 1.376, H18 1.083
N9: C8 1.376, C10 1.381, H19 1.005
C10: N9 1.381, C11 1.505, O12 1.211
C11: C10 1.505, H20 1.084, H21 1.089, H22 1.088
O12: C10 1.211

N7=C8 E: O6 and N9 on opposite sides

| atom | x (Å) | y (Å) | z (Å) |
| --- | --- | --- | --- |
| C1 | -0.755 | 5.190 | 0.525 |
| C2 | -1.359 | 4.021 | 0.725 |
| C3 | -1.149 | 2.825 | -0.146 |
| C4 | -0.817 | 1.589 | 0.656 |
| O5 | -0.988 | 1.433 | 1.827 |
| O6 | -0.312 | 0.648 | -0.197 |
| N7 | -0.028 | -0.576 | 0.456 |
| C8 | 0.390 | -1.398 | -0.424 |
| N9 | 0.742 | -2.666 | -0.021 |
| C10 | 1.183 | -3.623 | -0.914 |
| C11 | 1.481 | -4.960 | -0.290 |
| O12 | 1.295 | -3.389 | -2.097 |
| H13 | -0.942 | 6.033 | 1.172 |
| H14 | -0.058 | 5.332 | -0.291 |
| H15 | -2.042 | 3.895 | 1.556 |
| H16 | -2.061 | 2.589 | -0.702 |
| H17 | -0.368 | 2.998 | -0.884 |
| H18 | 0.498 | -1.185 | -1.480 |
| H19 | 0.659 | -2.883 | 0.957 |
| H20 | 2.064 | -5.549 | -0.989 |
| H21 | 0.544 | -5.476 | -0.086 |
| H22 | 2.022 | -4.850 | 0.648 |